Conformers, computed (isolated molecules, atoms numbered as in the SMILES, hydrogens last, ±0.1 kcal/mol)

C=C(C)[C@@H](N)COC(F)(F)F:

conformer  shape                                                                                      relative energy (kcal/mol)
1          C1-C2-C4-N5 -18°; C2-C4-N5-H18 -62°; C2-C4-C6-O7 173°; C4-C6-O7-C8 179°; C6-O7-C8-F9 180°  0.00
2          C1-C2-C4-N5 -1°; C2-C4-N5-H18 -55°; C2-C4-C6-O7 -62°; C4-C6-O7-C8 177°; C6-O7-C8-F9 179°   0.80
3          C1-C2-C4-N5 -116°; C2-C4-N5-H18 63°; C2-C4-C6-O7 175°; C4-C6-O7-C8 177°; C6-O7-C8-F9 -61°  0.88
4          C1-C2-C4-N5 2°; C2-C4-N5-H18 -179°; C2-C4-C6-O7 176°; C4-C6-O7-C8 176°; C6-O7-C8-F9 59°    1.26
5          C1-C2-C4-N5 116°; C2-C4-N5-H18 69°; C2-C4-C6-O7 -73°; C4-C6-O7-C8 179°; C6-O7-C8-F9 -63°   1.40

C=C(C)[C@@H](N)C[Si](C)(C)C:

conformer  shape                                                                      relative energy (kcal/mol)
1          C1-C2-C4-N5 116°; C2-C4-N5-H17 -66°; C2-C4-C6-Si7 62°; C4-C6-Si7-C8 46°    0.00
2          C1-C2-C4-N5 113°; C2-C4-N5-H17 70°; C2-C4-C6-Si7 175°; C4-C6-Si7-C8 -38°   0.18
3          C1-C2-C4-N5 -7°; C2-C4-N5-H17 -62°; C2-C4-C6-Si7 -56°; C4-C6-Si7-C8 -49°   1.28
4          C1-C2-C4-N5 -19°; C2-C4-N5-H17 -179°; C2-C4-C6-Si7 159°; C4-C6-Si7-C8 52°  1.77
5          C1-C2-C4-N5 117°; C2-C4-N5-H17 -171°; C2-C4-C6-Si7 59°; C4-C6-Si7-C8 45°   1.99

C=C(C)[C@@H](N)Cc1ccc(Cl)cc1:

conformer  shape                                                                    relative energy (kcal/mol)
1          C1-C2-C4-N5 119°; C2-C4-N5-H20 -179°; C2-C4-C6-C7 175°; C4-C6-C7-C8 99°  0.00
2          C1-C2-C4-N5 -19°; C2-C4-N5-H20 -59°; C2-C4-C6-C7 174°; C4-C6-C7-C8 98°   0.17
3          C1-C2-C4-N5 -13°; C2-C4-N5-H20 -54°; C2-C4-C6-C7 -69°; C4-C6-C7-C8 -91°  0.54
4          C1-C2-C4-N5 127°; C2-C4-N5-H20 -62°; C2-C4-C6-C7 65°; C4-C6-C7-C8 80°    0.84
5          C1-C2-C4-N5 146°; C2-C4-N5-H20 60°; C2-C4-C6-C7 -62°; C4-C6-C7-C8 95°    1.66

C=C(C)[C@@H](N)Cc1ccc(N)cc1:

conformer  shape                                                                                          relative energy (kcal/mol)
1          C1-C2-C4-N5 120°; C2-C4-N5-H20 -64°; C2-C4-C6-C7 176°; C4-C6-C7-C8 -77°; C9-C10-N11-H26 -27°   0.00
2          C1-C2-C4-N5 -14°; C2-C4-N5-H20 -52°; C2-C4-C6-C7 -69°; C4-C6-C7-C8 87°; C9-C10-N11-H26 27°     0.70
3          C1-C2-C4-N5 126°; C2-C4-N5-H20 -61°; C2-C4-C6-C7 65°; C4-C6-C7-C8 82°; C9-C10-N11-H26 28°      1.13
4          C1-C2-C4-N5 -117°; C2-C4-N5-H20 -178°; C2-C4-C6-C7 175°; C4-C6-C7-C8 -75°; C9-C10-N11-H26 28°  1.26
5          C1-C2-C4-N5 145°; C2-C4-N5-H20 61°; C2-C4-C6-C7 -64°; C4-C6-C7-C8 96°; C9-C10-N11-H26 156°     1.69